**Vibrations (computed, gas phase, harmonic)**

NC[C@H]1CC[C@H](OC(=O)[C@@H]2CCCCS2)SC1, C12H21NO2S2

Vibrational wavenumbers, cm⁻¹: 14, 25, 41, 50, 78, 100, 116, 155, 185, 193, 201, 219, 235, 270, 284, 310, 332, 362, 371, 384, 408, 434, 442, 493, 510, 595, 626, 687, 701, 768, 772, 779, 819, 834, 838, 860, 861, 901, 920, 929, 968, 981, 992, 1005, 1021, 1043, 1060, 1075, 1085, 1092, 1104, 1109, 1140, 1150, 1161, 1172, 1182, 1206, 1232, 1247, 1270, 1278, 1284, 1295, 1308, 1324, 1330, 1340, 1351, 1357, 1374, 1380, 1395, 1397, 1405, 1409, 1428, 1468, 1469, 1481, 1485, 1488, 1500, 1502, 1515, 1661, 1792, 2976, 3004, 3015, 3018, 3029, 3032, 3037, 3042, 3044, 3053, 3058, 3077, 3078, 3084, 3095, 3097, 3101, 3106, 3109, 3505, 3592
Zero-point energy: 858.7 kJ/mol
Entropy at 298.15 K (vibrations below 60 cm^-1 counted as 60): 570.0 J/(mol K)
Rotational constants (GHz): 1.066, 0.143, 0.139

NC[C@H]1CC[C@@H](OC(=O)[C@@H]2CCCCS2)SC1, C12H21NO2S2

Vibrational wavenumbers, cm⁻¹: 25, 30, 57, 64, 88, 100, 141, 161, 178, 207, 227, 231, 256, 277, 298, 338, 349, 356, 378, 392, 398, 426, 472, 502, 518, 611, 678, 684, 740, 748, 769, 778, 793, 819, 829, 842, 851, 894, 900, 912, 938, 953, 970, 990, 992, 1048, 1053, 1070, 1076, 1090, 1116, 1119, 1136, 1147, 1154, 1167, 1173, 1227, 1250, 1268, 1269, 1282, 1291, 1307, 1322, 1329, 1331, 1338, 1349, 1364, 1378, 1391, 1392, 1394, 1399, 1406, 1413, 1465, 1470, 1480, 1484, 1489, 1494, 1499, 1502, 1665, 1779, 3006, 3023, 3026, 3028, 3030, 3040, 3047, 3048, 3058, 3070, 3075, 3076, 3078, 3096, 3098, 3098, 3100, 3107, 3115, 3506, 3595
Zero-point energy: 860.4 kJ/mol
Entropy at 298.15 K (vibrations below 60 cm^-1 counted as 60): 560.5 J/(mol K)
Rotational constants (GHz): 0.534, 0.273, 0.242